Conformers, calculated (isolated molecules, atoms numbered as in the SMILES, hydrogens last, from a machine-learned potential, ±0.4 kJ/mol):

C#C[C@@H](F)CC=C

{"conformer": "1", "shape": "C2-C3-C5-C6 62°; C3-C5-C6-C7 117°", "delta_e_kj_per_mol": 0.00}
{"conformer": "2", "shape": "C2-C3-C5-C6 178°; C3-C5-C6-C7 -120°", "delta_e_kj_per_mol": 0.25}
{"conformer": "3", "shape": "C2-C3-C5-C6 68°; C3-C5-C6-C7 -117°", "delta_e_kj_per_mol": 1.87}
{"conformer": "4", "shape": "C2-C3-C5-C6 173°; C3-C5-C6-C7 5°", "delta_e_kj_per_mol": 4.51}
{"conformer": "5", "shape": "C2-C3-C5-C6 70°; C3-C5-C6-C7 0°", "delta_e_kj_per_mol": 5.38}

C#C[C@@H](F)CNC(C)=O

{"conformer": "1", "shape": "C2-C3-C5-N6 179°; C3-C5-N6-C7 -78°; C5-N6-C7-C8 173°", "delta_e_kj_per_mol": 0.00}
{"conformer": "2", "shape": "C2-C3-C5-N6 180°; C3-C5-N6-C7 -80°; C5-N6-C7-C8 176°", "delta_e_kj_per_mol": 0.72}
{"conformer": "3", "shape": "C2-C3-C5-N6 61°; C3-C5-N6-C7 77°; C5-N6-C7-C8 -174°", "delta_e_kj_per_mol": 3.15}
{"conformer": "4", "shape": "C2-C3-C5-N6 -58°; C3-C5-N6-C7 110°; C5-N6-C7-C8 -172°", "delta_e_kj_per_mol": 3.56}
{"conformer": "5", "shape": "C2-C3-C5-N6 -58°; C3-C5-N6-C7 112°; C5-N6-C7-C8 -176°", "delta_e_kj_per_mol": 4.26}

C#C[C@@H](F)COC(F)(F)F

{"conformer": "1", "shape": "C2-C3-C5-O6 171°; C3-C5-O6-C7 173°; C5-O6-C7-F8 -62°", "delta_e_kj_per_mol": 0.00}
{"conformer": "2", "shape": "C2-C3-C5-O6 177°; C3-C5-O6-C7 -102°; C5-O6-C7-F8 57°", "delta_e_kj_per_mol": 1.59}
{"conformer": "3", "shape": "C2-C3-C5-O6 68°; C3-C5-O6-C7 -173°; C5-O6-C7-F8 62°", "delta_e_kj_per_mol": 3.57}
{"conformer": "4", "shape": "C2-C3-C5-O6 -56°; C3-C5-O6-C7 180°; C5-O6-C7-F8 179°", "delta_e_kj_per_mol": 4.67}
{"conformer": "5", "shape": "C2-C3-C5-O6 61°; C3-C5-O6-C7 101°; C5-O6-C7-F8 -176°", "delta_e_kj_per_mol": 4.85}

C#C[C@@H](F)CSC

{"conformer": "1", "shape": "C2-C3-C5-S6 174°; C3-C5-S6-C7 80°", "delta_e_kj_per_mol": 0.00}
{"conformer": "2", "shape": "C2-C3-C5-S6 70°; C3-C5-S6-C7 -91°", "delta_e_kj_per_mol": 1.60}
{"conformer": "3", "shape": "C2-C3-C5-S6 68°; C3-C5-S6-C7 78°", "delta_e_kj_per_mol": 3.31}
{"conformer": "4", "shape": "C2-C3-C5-S6 -57°; C3-C5-S6-C7 -79°", "delta_e_kj_per_mol": 4.29}
{"conformer": "5", "shape": "C2-C3-C5-S6 175°; C3-C5-S6-C7 -78°", "delta_e_kj_per_mol": 4.84}